Calculated deprotonation enthalpies of N#CC1CCCC1F (isolated molecules, 298.15 K, machine-learned potential, ±0.02 eV)

| ion formed | atom | deprotonation enthalpy (eV) |
| --- | --- | --- |
| N#C[C-]1CCCC1F | C | 15.624 |